Calculated conformers (gas phase, atoms numbered as in the SMILES, hydrogens last, ±0.1 kcal/mol):

C#CCC(C)(C)OC[C@H]1C[C@H](Oc2nsnc2F)C1:

| conformer | shape | ΔE (kcal/mol) |
| --- | --- | --- |
| 1 | C2-C3-C4-C5 64°; C3-C4-O7-C8 -61°; C4-O7-C8-C9 174°; O7-C8-C9-C10 -52°; C10-C11-O12-C13 -178° | 0.00 |
| 2 | C2-C3-C4-C5 59°; C3-C4-O7-C8 -75°; C4-O7-C8-C9 167°; O7-C8-C9-C10 -52°; C10-C11-O12-C13 75° | 0.39 |
| 3 | C2-C3-C4-C5 -63°; C3-C4-O7-C8 173°; C4-O7-C8-C9 168°; O7-C8-C9-C10 -54°; C10-C11-O12-C13 79° | 1.39 |
| 4 | C2-C3-C4-C5 -62°; C3-C4-O7-C8 173°; C4-O7-C8-C9 172°; O7-C8-C9-C10 -54°; C10-C11-O12-C13 -175° | 1.39 |
| 5 | C2-C3-C4-C5 -65°; C3-C4-O7-C8 58°; C4-O7-C8-C9 -176°; O7-C8-C9-C10 -51°; C10-C11-O12-C13 78° | 1.42 |

O=C(CS)NCF:

| conformer | shape | ΔE (kcal/mol) |
| --- | --- | --- |
| 1 | O1-C2-C3-S4 -164°; C2-C3-S4-H10 70°; O1-C2-N5-C6 -8°; C2-N5-C6-F7 -91° | 0.00 |
| 2 | O1-C2-C3-S4 99°; C2-C3-S4-H10 -55°; O1-C2-N5-C6 174°; C2-N5-C6-F7 -77° | 2.02 |
| 3 | O1-C2-C3-S4 3°; C2-C3-S4-H10 -4°; O1-C2-N5-C6 -170°; C2-N5-C6-F7 75° | 3.21 |
| 4 | O1-C2-C3-S4 105°; C2-C3-S4-H10 178°; O1-C2-N5-C6 168°; C2-N5-C6-F7 -76° | 3.80 |
| 5 | O1-C2-C3-S4 94°; C2-C3-S4-H10 60°; O1-C2-N5-C6 165°; C2-N5-C6-F7 -74° | 4.03 |

CC[C@@H]1CCC[C@@H](N)O1:

| conformer | shape | ΔE (kcal/mol) |
| --- | --- | --- |
| 1 | C1-C2-C3-C4 -175°; C6-C7-N8-H23 56°; C2 on C3 equatorial; N8 on C7 axial | 0.00 |
| 2 | C1-C2-C3-C4 62°; C6-C7-N8-H23 55°; C2 on C3 equatorial; N8 on C7 axial | 0.87 |
| 3 | C1-C2-C3-C4 -177°; C6-C7-N8-H23 -173°; C2 on C3 equatorial; N8 on C7 axial | 1.00 |
| 4 | C1-C2-C3-C4 61°; C6-C7-N8-H23 -172°; C2 on C3 equatorial; N8 on C7 axial | 1.87 |
| 5 | C1-C2-C3-C4 -174°; C6-C7-N8-H23 62° | 3.61 |

O=CNC[C@@H]1CC[C@@H]2CCNC[C@H]21:

| conformer | shape | ΔE (kcal/mol) |
| --- | --- | --- |
| 1 | O1-C2-N3-C4 -2°; C2-N3-C4-C5 95°; N3-C4-C5-C6 61°; C7 on C8 equatorial; C5 on C13 equatorial | 0.00 |
| 2 | O1-C2-N3-C4 -4°; C2-N3-C4-C5 -81°; N3-C4-C5-C6 -64°; C7 on C8 equatorial; C5 on C13 equatorial | 0.33 |
| 3 | O1-C2-N3-C4 1°; C2-N3-C4-C5 105°; N3-C4-C5-C6 -62°; C7 on C8 equatorial; C5 on C13 equatorial | 0.52 |
| 4 | O1-C2-N3-C4 1°; C2-N3-C4-C5 80°; N3-C4-C5-C6 -176°; C7 on C8 equatorial; C5 on C13 equatorial | 0.65 |
| 5 | O1-C2-N3-C4 1°; C2-N3-C4-C5 105°; N3-C4-C5-C6 -61°; C7 on C8 equatorial; C5 on C13 equatorial | 0.93 |

O=CNC[C@@H]1CC[C@H]2CCNC[C@@H]21:

| conformer | shape | ΔE (kcal/mol) |
| --- | --- | --- |
| 1 | O1-C2-N3-C4 3°; C2-N3-C4-C5 -130°; N3-C4-C5-C6 -169°; C7 on C8 equatorial; C5 on C13 equatorial | 0.00 |
| 2 | O1-C2-N3-C4 1°; C2-N3-C4-C5 80°; N3-C4-C5-C6 -170°; C7 on C8 equatorial; C5 on C13 equatorial | 0.30 |
| 3 | O1-C2-N3-C4 -3°; C2-N3-C4-C5 -83°; N3-C4-C5-C6 -65°; C7 on C8 equatorial; C5 on C13 equatorial | 0.35 |
| 4 | O1-C2-N3-C4 3°; C2-N3-C4-C5 -107°; N3-C4-C5-C6 56°; C7 on C8 equatorial; C5 on C13 equatorial | 0.80 |
| 5 | O1-C2-N3-C4 2°; C2-N3-C4-C5 -167°; N3-C4-C5-C6 -63°; C7 on C8 equatorial; C5 on C13 equatorial | 1.41 |

FC[C@@H]1C[C@@H]1/C=C/C1CCC1:

| conformer | shape | ΔE (kcal/mol) |
| --- | --- | --- |
| 1 | F1-C2-C3-C4 -79°; C4-C5-C6-C7 21°; C6-C7-C8-C9 -130° | 0.00 |
| 2 | F1-C2-C3-C4 17°; C4-C5-C6-C7 150°; C6-C7-C8-C9 -128° | 0.34 |
| 3 | F1-C2-C3-C4 159°; C4-C5-C6-C7 -117°; C6-C7-C8-C9 -128° | 0.44 |
| 4 | F1-C2-C3-C4 -78°; C4-C5-C6-C7 22°; C6-C7-C8-C9 -11° | 0.46 |
| 5 | F1-C2-C3-C4 17°; C4-C5-C6-C7 148°; C6-C7-C8-C9 114° | 0.80 |